Isomers, calculated (gas phase, 298.15 K)

C8H14OS (±0.8 kJ/mol):

isomer: relative enthalpy (kJ/mol)
CC(=O)[C@H]1CCCC[C@@H]1S: 0.0
CC(=O)[C@H]1CCCC[C@H]1S: 6.6

C13H23NO3 (±1.1 kJ/mol):

CO[C@]1([N+](=O)[O-])CC[C@@H]2CC[C@H](C)CC[C@H]2C1: 0.0
CO[C@]1([N+](=O)[O-])CC[C@H]2CC[C@H](C)CC[C@@H]2C1: 3.7
CO[C@]1([N+](=O)[O-])CC[C@H]2CC[C@@H](C)CC[C@@H]2C1: 3.7
CO[C@]1([N+](=O)[O-])CC[C@H]2CC[C@H](C)CC[C@H]2C1: 4.6

C7H15NO (±0.8 kJ/mol):

N[C@@H]1CC[C@@H](CO)CC1: 0.0
N[C@@H]1CC[C@H](CO)CC1: 3.9

C10H13FO2 (±2 kJ/mol):

Cc1ccc(C[C@H](O)[C@@H](O)F)cc1: 0.0
O[C@H](CF)[C@H](O)Cc1ccccc1: 44.4
CO[C@](O)(CF)c1ccc(C)cc1: 56.4

C6H8O3S (±0.8 kJ/mol):

C=C(/C=C/C=O)S(C)(=O)=O: 0.0
C=C(/C=C\C=O)S(C)(=O)=O: 12.2

C5H6N2O5 (±0.9 kJ/mol):

NC(=O)/C=C/C(=O)OC[N+](=O)[O-]: 0.0
NC(=O)/C=C\C(=O)OC[N+](=O)[O-]: 11.5

C14H18O (±1 kJ/mol):

CC(C)(C)/C=C/C=C\Oc1ccccc1: 0.0
CC(C)(C)/C=C/C=C/Oc1ccccc1: 2.0
CC(C)(C)/C=C\C=C/Oc1ccccc1: 17.0
CC(C)(C)/C=C\C=C\Oc1ccccc1: 17.3

C11H11F3O (±1 kJ/mol):

CC[C@H]1O[C@@H]1c1ccc(C(F)(F)F)cc1: 0.0
CC[C@H]1O[C@H]1c1ccc(C(F)(F)F)cc1: 2.7